Enthalpies of isomers, computed (gas phase, 298.15 K)

**C14H17N3O4 (±0.3 kcal/mol)**

isomer: ΔH relative to the lowest isomer listed (kcal/mol)
CCN1c2ccc(C(=O)OC)cc2[C@@H](/C=N/O)[C@H]1C(N)=O: 0.9
CCN1c2ccc(C(=O)OC)cc2[C@@H](/C=N\O)[C@@H]1C(N)=O: 0.0
CCN1c2ccc(C(=O)OC)cc2[C@@H](/C=N/O)[C@@H]1C(N)=O: 0.3
CCN1c2ccc(C(=O)OC)cc2[C@@H](/C=N\O)[C@H]1C(N)=O: 1.4

**C10H11ClS (±0.2 kcal/mol)**

ClC/C=C/[C@@H]1C[C@@H]1c1cccs1: 0.0
ClC/C=C/[C@@H]1C[C@H]1c1cccs1: 0.8
ClC/C=C\[C@@H]1C[C@H]1c1cccs1: 0.9
ClC/C=C\[C@@H]1C[C@@H]1c1cccs1: 1.1

**C8H6N2 (±0.5 kcal/mol)**

N#Cc1ccc(C=N)cc1: 0.0
N#C[C@H]1C=C[C@H](C#N)C=C1: 22.0
N#C\C=C/C=C/C=C\C#N: 26.4
N#C/C=C/c1ccncc1: 6.1

**C10H17NO2 (±0.2 kcal/mol)**

CC(=O)[C@@H]1C[C@H]2CCNCC[C@@H]2O1: 0.0
CC(=O)[C@@H]1C[C@@H]2CCNCC[C@H]2O1: 0.0
CC(=O)[C@@H]1C[C@@H]2CCNCC[C@@H]2O1: 0.7
CC(=O)[C@@H]1C[C@H]2CCNCC[C@H]2O1: 1.7